# Electron affinities of radicals, calculated (gas phase, 298.15 K, from a machine-learned potential, ±0.02 eV)

radical	anion	electron affinity (eV)
C=CC1(C)CCC[N]1	C=CC1(C)CCC[N-]1	0.947
C=CC1(C=O)Cc2cccc(C=N[O])c21	C=CC1(C=O)Cc2cccc(C=N[O-])c21	2.330
C=CC1(C([NH])=O)CCC1	C=CC1(C([NH-])=O)CCC1	3.002